**Vibrations (computed, isolated molecules, harmonic)**

**C1CN[C@H]2[C@@H](C1)CCO[C@H]1CNCC[C@H]21, C12H22N2O**

Harmonic vibrations (cm^-1): 59, 90, 137, 161, 194, 245, 268, 287, 313, 338, 363, 365, 402, 433, 437, 459, 495, 525, 542, 571, 596, 626, 759, 780, 805, 816, 859, 880, 894, 914, 930, 955, 958, 980, 1003, 1018, 1024, 1049, 1066, 1075, 1090, 1109, 1119, 1134, 1151, 1165, 1174, 1177, 1188, 1197, 1206, 1236, 1263, 1267, 1270, 1302, 1303, 1316, 1323, 1338, 1343, 1353, 1370, 1375, 1379, 1385, 1388, 1391, 1398, 1403, 1406, 1418, 1422, 1481, 1482, 1485, 1489, 1494, 1497, 1499, 1501, 1510, 1514, 2928, 2935, 2993, 2997, 3006, 3012, 3020, 3024, 3026, 3027, 3038, 3038, 3062, 3073, 3079, 3080, 3087, 3089, 3090, 3106, 3508, 3557
Zero-point energy: 214.1 kcal/mol
Entropy at 298.15 K (vibrations below 60 cm^-1 counted as 60): 457.7 J/(mol K)
Rotational constants (GHz): 0.892, 0.521, 0.367

**COCSc1nc(C(C)=O)cc(CO)c1[N+](=O)[O-], C10H12N2O5S**

Harmonic vibrations (cm^-1): 27, 39, 48, 52, 66, 100, 111, 134, 154, 165, 177, 198, 207, 217, 226, 228, 249, 289, 299, 372, 403, 427, 435, 474, 478, 537, 547, 600, 616, 639, 681, 704, 743, 794, 828, 882, 909, 927, 929, 978, 991, 1035, 1047, 1089, 1111, 1144, 1155, 1184, 1204, 1221, 1241, 1275, 1292, 1302, 1319, 1345, 1387, 1392, 1421, 1428, 1456, 1466, 1471, 1475, 1481, 1499, 1499, 1518, 1578, 1595, 1636, 1763, 3010, 3017, 3033, 3052, 3078, 3080, 3122, 3153, 3162, 3170, 3250, 3865
Zero-point energy: 140.0 kcal/mol
Entropy at 298.15 K (vibrations below 60 cm^-1 counted as 60): 588.5 J/(mol K)
Rotational constants (GHz): 0.410, 0.349, 0.208

**NCc1cnc(/C=N\O)cc1SCO, C8H11N3O2S**

Harmonic vibrations (cm^-1): 40, 56, 79, 101, 106, 151, 186, 197, 214, 240, 275, 302, 322, 356, 404, 427, 460, 486, 501, 546, 657, 698, 718, 734, 777, 830, 861, 868, 882, 900, 910, 924, 928, 956, 996, 1073, 1092, 1107, 1158, 1197, 1230, 1242, 1289, 1328, 1336, 1350, 1374, 1387, 1399, 1404, 1490, 1494, 1515, 1558, 1586, 1631, 1643, 1667, 3051, 3053, 3100, 3132, 3165, 3180, 3219, 3334, 3499, 3585, 3827
Zero-point energy: 122.6 kcal/mol
Entropy at 298.15 K (vibrations below 60 cm^-1 counted as 60): 495.1 J/(mol K)
Rotational constants (GHz): 0.828, 0.410, 0.285

**CP(C)CC[N+](C)(C)[O-], C6H16NOP**

Harmonic vibrations (cm^-1): 34, 52, 102, 139, 186, 205, 232, 247, 252, 277, 292, 302, 376, 392, 443, 498, 544, 685, 728, 746, 764, 803, 830, 872, 902, 936, 958, 968, 982, 1029, 1078, 1120, 1164, 1207, 1234, 1276, 1285, 1318, 1332, 1348, 1403, 1420, 1450, 1463, 1466, 1469, 1477, 1477, 1481, 1488, 1490, 1496, 1516, 3026, 3030, 3035, 3047, 3049, 3058, 3097, 3116, 3119, 3122, 3127, 3128, 3154, 3161, 3185, 3195
Zero-point energy: 138.5 kcal/mol
Entropy at 298.15 K (vibrations below 60 cm^-1 counted as 60): 448.7 J/(mol K)
Rotational constants (GHz): 2.709, 0.644, 0.606

**OC[N@]1C[C@H]1c1ccncc1, C8H10N2O**

Harmonic vibrations (cm^-1): 40, 76, 115, 156, 211, 302, 326, 385, 386, 405, 516, 560, 603, 676, 754, 786, 815, 866, 889, 929, 968, 982, 1005, 1008, 1036, 1072, 1088, 1099, 1110, 1118, 1132, 1175, 1234, 1243, 1255, 1276, 1289, 1358, 1386, 1427, 1437, 1453, 1510, 1532, 1535, 1612, 1652, 3000, 3054, 3113, 3137, 3171, 3173, 3191, 3205, 3213, 3830
Zero-point energy: 108.5 kcal/mol
Entropy at 298.15 K (vibrations below 60 cm^-1 counted as 60): 407.3 J/(mol K)
Rotational constants (GHz): 2.635, 0.584, 0.582

**C[C@H]1N[C@H]1c1ccc(C#N)cc1, C10H10N2**

Harmonic vibrations (cm^-1): 46, 65, 128, 140, 178, 219, 262, 347, 374, 410, 425, 509, 528, 555, 576, 652, 693, 751, 795, 814, 850, 865, 881, 948, 979, 999, 1006, 1028, 1040, 1079, 1124, 1140, 1172, 1196, 1216, 1224, 1255, 1267, 1320, 1337, 1402, 1425, 1444, 1473, 1496, 1507, 1550, 1610, 1662, 2279, 3046, 3118, 3128, 3139, 3147, 3180, 3201, 3209, 3215, 3534
Zero-point energy: 111.7 kcal/mol
Entropy at 298.15 K (vibrations below 60 cm^-1 counted as 60): 425.0 J/(mol K)
Rotational constants (GHz): 2.725, 0.469, 0.455